## Reaction thermochemistry, computed (gas phase, 298.15 K, ±0.03 eV)

reaction: reaction enthalpy (eV)
- methanol (CO) + NCN1CC(C(=O)O)CC1=O ⇌ COC(=O)C1CC(=O)N(CN)C1 + water (O): -0.233
- methanol (CO) + O=C(O)C1CC(=O)N(CO)C1 ⇌ COC(=O)C1CC(=O)N(CO)C1 + water (O): -0.232
- CC1CC(=O)N(Cc2ccccc2)C1 + methyl formate (COC=O) ⇌ COC(=O)C1CC(=O)N(Cc2ccccc2)C1 + methane (C): -0.358
- NN1CC(C(=O)OCCl)CC1=O + hydrogen chloride (Cl) ⇌ COC(=O)C1CC(=O)N(N)C1 + chlorine (ClCl): 1.216
- O=C(OCCl)C1CC(=O)N(O)C1 + hydrogen chloride (Cl) ⇌ COC(=O)C1CC(=O)N(O)C1 + chlorine (ClCl): 1.197
- CC(=O)ON1CC(C(=O)O)CC1=O + methanol (CO) ⇌ COC(=O)C1CC(=O)N(OC(C)=O)C1 + water (O): -0.230
- COC(=O)C1CC(=O)N(OCCl)C1 + hydrogen chloride (Cl) ⇌ COC(=O)C1CC(=O)N(OC)C1 + chlorine (ClCl): 1.377
- CC1CC(=O)N(S(C)(=O)=O)C1 + methyl formate (COC=O) ⇌ COC(=O)C1CC(=O)N(S(C)(=O)=O)C1 + methane (C): -0.317